# Bonds broken and formed, computed (gas phase, 298.15 K, bond dissociation enthalpies in kJ/mol, from a machine-learned potential, ±1.8 kJ/mol)

CC=CC=CN + O → CC=CC=C(N)O + [H][H]: ΔH 53 kJ/mol
  broken: C-H in CC=CC=CN 448, O-H in O 496
  formed: C-O in CC=CC=C(N)O 456, H-H in [H][H] 435